Enthalpies of homolysis of c1coc(C2CO2)c1 ((2-furyl)oxirane), calculated (isolated molecules, 298.15 K, machine-learned potential, ±1.9 kJ/mol)

bond: radicals formed | enthalpy of homolysis (kJ/mol)
C-C: [c]1ccco1 + [CH]1CO1 | 487.8
C-H: [c]1coc(C2CO2)c1 + [H] (hydrogen atom) | 501.6
C-H: [c]1ccc(C2CO2)o1 + [H] (hydrogen atom) | 500.1
C-H: c1coc([C]2CO2)c1 + [H] (hydrogen atom) | 405.9
C-H: [CH]1OC1c1ccco1 + [H] (hydrogen atom) | 432.5
C-H: [c]1ccoc1C1CO1 + [H] (hydrogen atom) | 503.0